Reaction enthalpies from bond strengths, computed (isolated molecules, 298.15 K, bond dissociation enthalpies in kJ/mol, machine-learned potential, ±2 kJ/mol):

N#CCC=CC(=O)CC(F)(F)F + hydrogen bromide, Br -> O=C(Br)CC(F)(F)F + C=CCC#N: ΔH 18 kJ/mol
  broken: C-C in N#CCC=CC(=O)CC(F)(F)F 407, Br-H in hydrogen bromide, Br 365
  formed: C-Br in O=C(Br)CC(F)(F)F 284, C-H in C=CCC#N 470